**Isomers of C5H10ClNO (computed, gas phase, 298.15 K, ±1.5 kJ/mol)**

isomer: relative enthalpy (kJ/mol)
CCN(C)C(=O)CCl: 45
CCC(=O)N(C)CCl: 25
CCNC(=O)CCCl: 0